## Reaction energies (calculated, isolated molecules, 298.15 K, from a machine-learned potential, ±0.03 eV)

reaction	type	reaction enthalpy (eV)
CC(=O)CC(Cl)CCO + chlorine, ClCl → O=C(CCl)CC(Cl)CCO + hydrogen chloride, Cl	chlorination of a saturated carbon	-1.054
C#CCC(CC=NO)c1nnn[nH]1 + chlorine, ClCl → C#CC(Cl)C(CC=NO)c1nnn[nH]1 + hydrogen chloride, Cl	chlorination of a saturated carbon	-1.140